## Reaction enthalpies from bond strengths (computed, isolated molecules, 298.15 K, bond dissociation enthalpies in kJ/mol, ±2 kJ/mol)

NCC(C=O)c1ccccc1 + hydrogen ([H][H]) → methylamine (CN) + O=CCc1ccccc1; broken C-C in NCC(C=O)c1ccccc1 276, H-H in hydrogen ([H][H]) 435; formed C-H in methylamine (CN) 388, C-H in O=CCc1ccccc1 345; ΔH 711 - 733 = -22 kJ/mol

O=C(O)CCc1ccccc1 + hydrogen chloride (Cl) → O=C(Cl)CCc1ccccc1 + water (O); broken C-O in O=C(O)CCc1ccccc1 457, Cl-H in hydrogen chloride (Cl) 431; formed C-Cl in O=C(Cl)CCc1ccccc1 353, O-H in water (O) 496; ΔH 888 - 849 = 39 kJ/mol

O=CC(OC(F)(F)F)c1ccccc1 + hydrogen ([H][H]) → O=CCOC(F)(F)F + benzene (c1ccccc1); broken C-C in O=CC(OC(F)(F)F)c1ccccc1 384, H-H in hydrogen ([H][H]) 435; formed C-H in O=CCOC(F)(F)F 372, C-H in benzene (c1ccccc1) 471; ΔH 819 - 843 = -24 kJ/mol